Reaction enthalpies from bond strengths, calculated (isolated molecules, 298.15 K, bond dissociation enthalpies in kcal/mol, ±0.5 kcal/mol)

NC(=S)C[N+](=O)[O-] + Cl (hydrogen chloride) → NC(=S)CCl + O=[NH+][O-]
Broken: C-N in NC(=S)C[N+](=O)[O-] 49.4, Cl-H in Cl (hydrogen chloride) 103.0
Formed: C-Cl in NC(=S)CCl 74.7, N-H in O=[NH+][O-] 70.4
ΔH = 152.4 - 145.1 = 7.3 kcal/mol

NC(=S)C[SiH3] + C (methane) → CC[SiH3] + NC=S
Broken: C-C in NC(=S)C[SiH3] 83.9, C-H in C (methane) 104.7
Formed: C-C in CC[SiH3] 86.4, C-H in NC=S 92.4
ΔH = 188.6 - 178.8 = 9.8 kcal/mol

C#CCOC(=S)CCF + O (water) → C#CCOO + FCCC=S
Broken: O-C in C#CCOC(=S)CCF 95.2, O-H in O (water) 118.6
Formed: O-O in C#CCOO 45.4, C-H in FCCC=S 91.7
ΔH = 213.8 - 137.1 = 76.7 kcal/mol

C=CCC(=S)OC + BrBr (bromine) → COC(=S)CBr + C=CBr
Broken: C-C in C=CCC(=S)OC 89.4, Br-Br in BrBr (bromine) 46.0
Formed: C-Br in COC(=S)CBr 57.4, C-Br in C=CBr 79.8
ΔH = 135.4 - 137.2 = -1.8 kcal/mol